**Computed conformers of CN(C)[C@H](O)C(=O)C[N+](=O)[O-] (isolated molecules, atoms numbered as in the SMILES, hydrogens last, ±0.004 eV)**

conformer,shape,ΔE (eV)
1,C1-N2-C4-O5 52°; N2-C4-O5-H19 -118°; N2-C4-C6-O7 129°; C4-C6-C8-N9 -27°; C6-C8-N9-O10 136°; hydrogen bond O5-H···O7 2.05 Å,0.000
2,C1-N2-C4-O5 57°; N2-C4-O5-H19 -123°; N2-C4-C6-O7 130°; C4-C6-C8-N9 -174°; C6-C8-N9-O10 -90°; hydrogen bond O5-H···O7 2.05 Å,0.000
3,C1-N2-C4-O5 -69°; N2-C4-O5-H19 -118°; N2-C4-C6-O7 123°; C4-C6-C8-N9 -95°; C6-C8-N9-O10 27°; hydrogen bond O5-H···O7 2.05 Å,0.056
4,C1-N2-C4-O5 -162°; N2-C4-O5-H19 45°; N2-C4-C6-O7 -72°; C4-C6-C8-N9 -168°; C6-C8-N9-O10 83°,0.102